Computed reaction enthalpies from bond strengths (isolated molecules, 298.15 K, bond dissociation enthalpies in kcal/mol, ±0.5 kcal/mol)

CCCCC(C)OC + water (O) -> COC(C)CO + propane (CCC): ΔH 10.2 kcal/mol
  broken: C-C in CCCCC(C)OC 90.1, O-H in water (O) 118.6
  formed: C-O in COC(C)CO 97.1, C-H in propane (CCC) 101.4